Geometry and vibrations, calculated (isolated molecules, Å, at the energy minimum):

C=C(C)[C@@](N)(O)Cc1ccccc1, C11H15NO:

Harmonic vibrations (cm^-1): 21, 48, 83, 84, 159, 195, 258, 282, 291, 329, 367, 398, 405, 420, 438, 477, 505, 524, 584, 606, 629, 718, 731, 750, 795, 838, 867, 874, 912, 934, 940, 944, 988, 995, 1009, 1012, 1018, 1051, 1074, 1075, 1110, 1148, 1174, 1200, 1235, 1249, 1262, 1293, 1316, 1337, 1365, 1406, 1428, 1460, 1482, 1487, 1491, 1507, 1532, 1630, 1652, 1657, 1701, 3041, 3068, 3106, 3128, 3134, 3155, 3172, 3175, 3187, 3196, 3208, 3259, 3490, 3578, 3798
Zero-point energy: 6.537 eV
Entropy at 298.15 K (vibrations below 60 cm^-1 counted as 60): 464.5 J/(mol K)
Rotational constants (GHz): 1.943, 0.452, 0.413

28
C=C(C)[C@@](N)(O)Cc1ccccc1 C11H15NO
C 1.427 -1.363 1.141
H -3.717 2.179 -1.430
H -1.374 -1.331 -1.895
C 2.176 0.798 0.413
H 0.707 0.655 -1.587
H 4.798 -1.319 0.785
O -0.208 0.943 -1.653
H 4.292 1.017 0.141
H -0.893 -0.105 1.454
C -3.348 0.099 0.237
C 3.492 0.344 0.416
H -4.330 0.552 0.122
C -0.947 0.217 -0.675
H 2.955 -2.837 1.439
H -1.990 2.277 -2.100
H -0.076 -1.602 -0.942
C 3.777 -0.967 0.779
H 1.960 1.824 0.145
C -2.703 1.801 -1.447
H 0.623 -2.027 1.433
C -0.300 0.426 0.713
C 1.125 -0.051 0.768
C 2.740 -1.819 1.146
H -3.055 0.193 1.283
C -2.360 0.770 -0.674
H -3.417 -0.966 0.019
H -0.348 1.493 0.929
N -1.007 -1.202 -0.960

CN(C)c1ccc(CO)cc1, C9H13NO:

Harmonic vibrations (cm^-1): 34, 66, 80, 157, 177, 188, 240, 263, 304, 353, 378, 419, 459, 484, 505, 577, 649, 706, 747, 820, 823, 842, 948, 970, 974, 986, 1027, 1054, 1086, 1133, 1148, 1157, 1196, 1204, 1212, 1258, 1268, 1329, 1354, 1373, 1380, 1425, 1447, 1464, 1486, 1497, 1504, 1518, 1518, 1536, 1567, 1616, 1667, 2981, 2987, 3020, 3091, 3092, 3092, 3135, 3144, 3167, 3179, 3222, 3223, 3831
Zero-point energy: 5.625 eV
Entropy at 298.15 K (vibrations below 60 cm^-1 counted as 60): 436.7 J/(mol K)
Rotational constants (GHz): 3.008, 0.559, 0.492

24
CN(C)c1ccc(CO)cc1 C9H13NO
H 1.229 -1.934 2.274
O -4.018 0.298 -1.427
H 2.874 1.412 0.934
C 0.405 1.169 -0.108
H 1.919 1.078 2.389
H 1.027 1.990 0.211
H 0.064 -2.200 0.048
C -1.589 0.440 -1.286
C 2.562 0.629 1.622
N 1.912 -0.450 0.909
C 2.014 -1.755 1.529
H -2.819 0.230 -3.032
H -3.981 0.604 -0.518
H 2.981 -1.831 2.019
C -0.136 -1.170 -0.199
C -2.830 0.746 -2.073
H -2.879 1.821 -2.271
H -1.923 -1.677 -1.247
H 1.963 -2.542 0.780
C 0.744 -0.152 0.219
C -1.267 -0.873 -0.940
C -0.738 1.448 -0.849
H 3.455 0.240 2.103
H -0.968 2.479 -1.086

FC(F)(F)O[C@@H]1CCN=N1, C4H5F3N2O:

Harmonic vibrations (cm^-1): 42, 67, 85, 190, 293, 330, 394, 455, 530, 601, 638, 686, 699, 809, 843, 898, 911, 926, 984, 1026, 1097, 1152, 1192, 1207, 1232, 1276, 1298, 1310, 1320, 1327, 1427, 1487, 1505, 1603, 3072, 3084, 3092, 3141, 3159
Zero-point energy: 2.814 eV
Entropy at 298.15 K (vibrations below 60 cm^-1 counted as 60): 389.6 J/(mol K)
Rotational constants (GHz): 3.269, 0.798, 0.737

15
FC(F)(F)O[C@@H]1CCN=N1 C4H5F3N2O
C -0.360 -0.781 -2.297
H 0.278 1.784 2.500
N 1.632 1.029 1.080
H 0.768 0.108 2.736
N 1.457 0.486 -0.018
H -1.296 -0.386 1.545
H -1.266 1.188 0.734
C 0.468 0.845 1.990
C -0.655 0.360 1.086
F -0.915 -1.958 -1.976
C 0.131 -0.193 -0.084
F -0.969 -0.314 -3.368
O -0.502 0.124 -1.311
H 0.317 -1.266 -0.021
F 0.912 -1.027 -2.596

(4-nitrophenyl)cyclobutane, O=[N+]([O-])c1ccc(C2CCC2)cc1, C10H11NO2:

Harmonic vibrations (cm^-1): 36, 55, 80, 101, 189, 203, 264, 314, 353, 418, 465, 521, 526, 562, 641, 686, 705, 758, 762, 796, 850, 865, 867, 897, 927, 939, 953, 985, 996, 1023, 1034, 1042, 1108, 1134, 1141, 1199, 1207, 1231, 1251, 1256, 1262, 1274, 1286, 1318, 1344, 1385, 1388, 1453, 1485, 1493, 1518, 1537, 1584, 1649, 1654, 3059, 3062, 3067, 3073, 3121, 3125, 3139, 3186, 3187, 3234, 3235
Zero-point energy: 5.298 eV
Entropy at 298.15 K (vibrations below 60 cm^-1 counted as 60): 437.3 J/(mol K)
Rotational constants (GHz): 2.781, 0.359, 0.334

24
O=[N+]([O-])c1ccc(C2CCC2)cc1 C10H11NO2
H 3.910 1.308 0.290
H -3.053 0.872 -0.414
H 2.179 -0.716 0.320
C -2.245 0.176 -0.257
C -0.928 0.596 -0.155
H 3.068 2.847 0.031
C 1.529 0.144 0.156
H -1.773 -3.163 0.125
H -0.707 1.652 -0.235
C 0.110 -0.318 0.049
C 1.905 1.264 1.160
H 2.676 0.537 -1.761
O -4.769 -0.786 -0.438
C -1.518 -2.118 0.048
H 0.586 -2.392 0.307
C -0.206 -1.674 0.148
C 2.938 1.773 0.133
H 1.372 1.682 -1.390
O -4.121 -2.834 -0.162
C 2.136 1.034 -0.959
H 1.083 1.971 1.273
N -3.907 -1.635 -0.259
H 2.251 0.959 2.145
C -2.517 -1.180 -0.153

CCOc1cnnc2c1ccc1ncsc12, C11H9N3OS:

Harmonic vibrations (cm^-1): 43, 98, 109, 112, 134, 206, 217, 253, 259, 287, 292, 350, 430, 492, 504, 509, 539, 590, 593, 648, 659, 682, 712, 745, 804, 835, 844, 852, 854, 864, 886, 887, 958, 988, 1034, 1079, 1131, 1145, 1160, 1188, 1190, 1195, 1250, 1288, 1313, 1330, 1343, 1401, 1412, 1431, 1442, 1458, 1485, 1495, 1510, 1527, 1549, 1557, 1614, 1644, 3030, 3056, 3078, 3138, 3143, 3206, 3222, 3222, 3225
Zero-point energy: 5.066 eV
Entropy at 298.15 K (vibrations below 60 cm^-1 counted as 60): 468.7 J/(mol K)
Rotational constants (GHz): 1.218, 0.288, 0.234

25
CCOc1cnnc2c1ccc1ncsc12 C11H9N3OS
C 1.645 2.527 0.907
C 0.097 0.310 0.229
N -1.350 0.808 2.139
H -0.702 -2.627 -3.481
H 2.872 2.017 -0.796
H -1.276 -3.337 -0.560
C 2.001 1.740 -0.219
H 1.490 0.039 -1.399
H 0.310 -3.659 -2.464
S 0.348 3.308 2.962
C -0.738 -0.789 -0.050
C -1.267 -2.655 -1.413
C -0.276 1.075 1.353
O -0.420 -1.542 -1.115
N -2.100 -0.217 1.853
C 1.761 4.129 2.387
H -1.320 -4.181 -2.908
C -1.816 -1.004 0.791
H -2.284 -2.296 -1.582
H 2.122 5.005 2.904
N 2.339 3.642 1.332
C 0.533 2.195 1.670
H -2.503 -1.823 0.651
C 1.241 0.654 -0.548
C -0.708 -3.321 -2.643